Calculated positions (Å), displacements from the relaxed shape (Å), forces (eV/Å, ±0.009) and work on the way back, half of force times distance (eV), distorted molecules. Atoms in the order of the SMILES, hydrogens last

O=C(O)CCC(=O)C(=O)Cc1ccncc1:

O1: at (-2.314, 0.197, 0.561); moved by (0.064, 0.004, -0.044); force (-2.186, -2.306, -2.540); work (0.019)
C2: at (-3.012, -0.620, -0.124); moved by (0.002, -0.001, -0.110); force (4.099, 0.915, 4.000); work (0.216)
O3: at (-4.255, -0.424, -0.374); moved by (0.039, -0.005, 0.007); force (-1.942, -0.388, -1.138); work (0.041)
C4: at (-2.484, -2.075, -0.458); moved by (0.035, -0.105, -0.008); force (-4.749, 4.898, -1.236); work (0.335)
C5: at (-1.144, -2.042, -0.247); moved by (-0.116, 0.072, -0.015); force (9.741, -4.152, 3.116); work (0.738)
C6: at (-0.192, -1.195, -1.047); moved by (0.051, -0.018, 0.059); force (-4.800, 2.102, -2.902); work (0.227)
O7: at (-0.744, -0.521, -1.969); moved by (-0.008, -0.043, -0.006); force (2.063, -1.225, 1.774); work (-0.013)
C8: at (1.294, -1.150, -0.884); moved by (0.014, 0.025, 0.032); force (-2.131, 4.237, -1.882); work (-0.008)
O9: at (1.841, -2.098, -0.533); moved by (0.015, 0.080, -0.014); force (2.941, -4.762, 1.945); work (0.182)
C10: at (1.975, 0.156, -1.273); moved by (-0.023, 0.042, -0.036); force (0.277, -0.597, 1.993); work (0.052)
C11: at (1.757, 1.067, -0.013); moved by (-0.062, 0.018, 0.052); force (1.165, -1.508, -3.397); work (0.138)
C12: at (2.718, 1.237, 0.936); moved by (-0.085, 0.076, 0.023); force (4.309, -3.961, -2.519); work (0.363)
C13: at (2.562, 2.015, 1.965); moved by (-0.016, 0.025, -0.039); force (1.147, 1.560, 4.841); work (0.084)
N14: at (1.447, 2.668, 2.203); moved by (-0.008, -0.022, 0.016); force (-1.135, 1.401, 0.095); work (0.010)
C15: at (0.546, 2.605, 1.244); moved by (0.032, 0.035, -0.004); force (-2.034, 0.476, -0.065); work (0.024)
C16: at (0.651, 1.794, 0.099); moved by (0.006, 0.019, -0.016); force (-3.223, 1.712, 0.294); work (-0.004)
H17: at (-4.521, 0.417, -0.013); moved by (0.019, -0.037, 0.039); force (-0.033, 0.651, 0.234); work (0.008)
H18: at (-3.079, -2.736, 0.077); moved by (-0.012, -0.016, -0.043); force (-0.732, -1.317, 1.021); work (0.007)
H19: at (-2.735, -2.099, -1.480); moved by (0.050, 0.007, 0.017); force (-0.229, -0.741, -1.492); work (0.021)
H20: at (-0.696, -3.150, -0.427); moved by (-0.009, -0.020, 0.010); force (-0.761, 2.060, 0.262); work (0.016)
H21: at (-0.729, -1.921, 0.835); moved by (0.026, -0.017, 0.031); force (-1.292, -0.054, -1.404); work (0.038)
H22: at (1.526, 0.529, -2.183); moved by (-0.039, -0.018, -0.045); force (0.078, 0.364, -0.001); work (0.005)
H23: at (3.036, -0.133, -1.352); moved by (-0.014, -0.020, 0.041); force (-0.409, 0.497, -0.241); work (0.007)
H24: at (3.707, 0.665, 0.853); moved by (-0.024, 0.053, 0.025); force (-1.533, 0.822, -0.023); work (-0.040)
H25: at (3.323, 2.078, 2.798); moved by (-0.011, -0.018, 0.028); force (-0.718, -0.063, -1.224); work (0.013)
H26: at (-0.403, 3.190, 1.390); moved by (-0.008, 0.058, -0.021); force (1.082, -0.601, -0.066); work (0.021)
H27: at (-0.219, 1.756, -0.599); moved by (-0.057, 0.036, 0.003); force (1.003, -0.019, 0.552); work (0.028)

Sum of the work: 2.527 eV. Energy above the relaxed shape: 2.497 eV

C[S@@](=O)[C@H]1N[C@@H]1c1ccco1:

C1: at (-0.681, 2.776, -1.013); moved by (-0.015, -0.027, -0.018); force (1.317, 1.347, 0.429); work (0.032)
S2: at (0.418, 1.905, -2.177); moved by (0.039, -0.013, -0.023); force (-0.767, 0.207, 0.554); work (0.023)
O3: at (1.806, 2.226, -1.777); moved by (0.016, 0.003, 0.029); force (0.229, 0.002, 0.016); work (-0.002)
C4: at (0.067, 0.293, -1.453); moved by (-0.018, 0.012, 0.007); force (1.306, -0.210, -0.232); work (0.014)
N5: at (1.232, -0.627, -1.458); moved by (0.000, -0.015, 0.010); force (0.253, 0.949, 0.127); work (0.006)
C6: at (0.774, -0.024, -0.178); moved by (-0.004, 0.025, 0.012); force (0.454, 0.594, -0.764); work (-0.002)
C7: at (0.186, -0.983, 0.721); moved by (-0.001, 0.024, -0.029); force (-0.888, -2.536, 1.880); work (0.057)
C8: at (0.051, -2.377, 0.715); moved by (0.006, -0.022, -0.020); force (-0.595, 3.047, 1.414); work (0.049)
C9: at (-0.646, -2.682, 1.925); moved by (0.006, 0.010, -0.016); force (-0.408, -0.581, 0.785); work (0.010)
C10: at (-0.892, -1.538, 2.629); moved by (-0.015, -0.013, 0.042); force (1.533, -0.172, -2.893); work (0.071)
O11: at (-0.366, -0.505, 1.880); moved by (0.007, -0.027, 0.005); force (-0.144, 0.790, 0.119); work (0.011)
H12: at (-0.270, 2.673, 0.023); moved by (0.015, 0.034, 0.013); force (-0.393, -0.210, -0.891); work (0.012)
H13: at (-0.623, 3.859, -1.268); moved by (-0.004, 0.003, -0.009); force (-0.090, -0.758, 0.036); work (0.001)
H14: at (-1.696, 2.446, -1.099); moved by (-0.009, 0.008, -0.008); force (-0.509, -0.350, -0.038); work (-0.001)
H15: at (-0.880, -0.126, -1.758); moved by (-0.006, 0.031, -0.050); force (-0.117, -0.130, 0.210); work (0.007)
H16: at (2.080, -0.088, -1.748); moved by (0.032, -0.015, 0.011); force (-0.916, -0.410, 0.218); work (0.010)
H17: at (1.399, 0.780, 0.259); moved by (0.016, 0.036, 0.025); force (-0.484, -0.544, -0.367); work (0.018)
H18: at (0.401, -3.002, -0.027); moved by (-0.002, 0.009, 0.011); force (0.528, -1.165, -1.217); work (0.012)
H19: at (-0.943, -3.652, 2.292); moved by (-0.002, 0.019, 0.013); force (0.101, -0.057, -0.228); work (0.002)
H20: at (-1.354, -1.276, 3.532); moved by (-0.001, -0.005, 0.016); force (-0.412, 0.189, 0.844); work (-0.006)

Sum of the work: 0.326 eV. Energy above the relaxed shape: 0.329 eV

C=CCS/C=C/F:

C1: at (-1.139, 1.504, -1.090); moved by (0.016, -0.010, 0.020); force (1.774, 2.356, -2.568); work (0.023)
C2: at (-1.533, 0.539, -0.361); moved by (0.065, 0.028, -0.009); force (-3.716, -3.427, 4.162); work (0.187)
C3: at (-1.058, -0.891, -0.428); moved by (0.022, -0.009, 0.020); force (-0.270, 0.372, 1.351); work (-0.009)
S4: at (-0.183, -1.436, 1.152); moved by (-0.002, -0.058, 0.095); force (-0.021, 1.219, -1.297); work (0.097)
C5: at (1.125, -0.266, 0.980); moved by (-0.025, -0.022, -0.013); force (2.483, 0.719, 1.402); work (0.048)
C6: at (2.417, -0.705, 1.120); moved by (0.018, -0.008, 0.093); force (-1.888, 3.217, -0.917); work (0.073)
F7: at (3.462, 0.208, 1.132); moved by (0.022, 0.065, 0.029); force (-1.246, -1.392, 0.123); work (0.057)
H8: at (-0.415, 1.309, -1.897); moved by (-0.019, -0.042, -0.034); force (-0.204, 0.366, 0.494); work (0.014)
H9: at (-1.495, 2.507, -0.936); moved by (0.049, -0.009, 0.064); force (-0.109, 0.156, -0.228); work (0.011)
H10: at (-2.427, 0.688, 0.414); moved by (-0.076, -0.006, 0.007); force (2.201, -0.135, -1.498); work (0.088)
H11: at (-0.395, -1.012, -1.245); moved by (0.031, -0.005, 0.064); force (0.762, -0.311, -0.725); work (0.011)
H12: at (-1.858, -1.610, -0.488); moved by (0.035, -0.006, 0.032); force (-0.427, -0.052, -0.207); work (0.011)
H13: at (1.014, 0.855, 1.044); moved by (0.068, 0.037, 0.049); force (-0.450, -1.378, -0.240); work (0.047)
H14: at (2.645, -1.707, 1.010); moved by (-0.046, 0.029, -0.010); force (1.112, -1.713, 0.148); work (0.051)

Sum of the work: 0.709 eV. Energy above the relaxed shape: 0.725 eV

OC[C@@H](O)F:

O1: at (-0.668, -0.676, -1.209); moved by (0.000, 0.000, 0.000); force (0.052, 0.030, -0.044); work (0.000)
C2: at (-0.808, 0.183, -0.092); moved by (0.000, 0.000, 0.000); force (-0.435, -0.265, 0.344); work (0.000)
C3: at (0.523, 0.311, 0.616); moved by (0.000, 0.000, 0.000); force (-2.280, -1.365, 2.135); work (0.000)
O4: at (1.078, -0.906, 0.900); moved by (0.000, 0.000, 0.000); force (0.019, -0.657, 0.256); work (0.000)
F5: at (1.295, 0.963, -0.178); moved by (-0.067, -0.057, 0.070); force (2.979, 2.424, -2.936); work (0.272)
H6: at (-0.126, -0.219, -1.858); moved by (0.000, 0.000, 0.000); force (-0.023, -0.024, -0.025); work (0.000)
H7: at (-1.528, -0.285, 0.576); moved by (0.000, 0.000, 0.000); force (-0.045, 0.010, -0.066); work (0.000)
H8: at (-1.171, 1.169, -0.380); moved by (0.000, 0.000, 0.000); force (0.006, 0.019, -0.012); work (0.000)
H9: at (0.465, 0.886, 1.538); moved by (0.000, 0.000, 0.000); force (-0.278, -0.181, 0.294); work (0.000)
H10: at (0.874, -1.486, 0.156); moved by (0.000, 0.000, 0.000); force (0.006, 0.007, 0.055); work (0.000)

Sum of the work: 0.272 eV. Energy above the relaxed shape: 0.241 eV

COC(=O)CC[Si](C)(C)C:

C1: at (2.746, -0.044, 2.766); moved by (0.111, 0.027, -0.049); force (-2.988, 1.248, 3.142); work (0.226)
O2: at (1.212, -0.231, 2.606); moved by (-0.025, -0.011, 0.057); force (3.515, 1.074, -0.287); work (0.058)
C3: at (0.760, 0.726, 1.848); moved by (0.039, -0.003, 0.099); force (-0.845, 4.072, -3.466); work (0.194)
O4: at (1.353, 1.772, 1.281); moved by (-0.022, 0.141, -0.008); force (-2.069, -5.357, 3.208); work (0.368)
C5: at (-0.742, 0.458, 1.635); moved by (0.016, -0.074, 0.101); force (-1.549, 1.561, -0.955); work (0.118)
C6: at (-1.246, 1.028, 0.186); moved by (-0.043, 0.016, 0.035); force (-0.615, -1.655, 1.963); work (-0.034)
Si7: at (-0.720, -0.122, -1.107); moved by (0.015, 0.016, 0.155); force (-4.245, 0.211, -4.430); work (0.373)
C8: at (0.940, -0.468, -1.270); moved by (-0.133, 0.134, -0.098); force (8.371, -4.277, 1.783); work (0.931)
C9: at (-1.804, -1.674, -1.185); moved by (-0.041, 0.023, -0.054); force (1.225, 0.248, 4.674); work (0.148)
C10: at (-1.084, 0.768, -2.865); moved by (0.010, 0.046, 0.015); force (1.437, -4.289, 0.941); work (0.084)
H11: at (2.873, 1.041, 3.168); moved by (0.043, 0.160, -0.135); force (0.117, -2.274, -0.683); work (0.133)
H12: at (2.905, -0.871, 3.451); moved by (0.008, 0.025, -0.016); force (0.595, 0.468, 0.271); work (-0.006)
H13: at (3.201, -0.221, 1.863); moved by (-0.001, -0.105, -0.026); force (0.893, -0.093, -2.131); work (-0.032)
H14: at (-1.301, 1.089, 2.381); moved by (-0.049, -0.015, 0.058); force (0.625, -0.779, -0.359); work (0.020)
H15: at (-1.046, -0.611, 1.765); moved by (-0.045, -0.096, 0.054); force (0.581, 0.917, 0.078); work (0.055)
H16: at (-2.407, 1.026, 0.069); moved by (-0.116, -0.097, -0.074); force (2.070, 0.625, 0.588); work (0.172)
H17: at (-0.685, 1.932, 0.034); moved by (0.101, -0.072, 0.063); force (-0.506, 0.827, -0.045); work (0.057)
H18: at (1.290, -1.134, -0.252); moved by (-0.010, 0.025, 0.009); force (-0.907, 1.798, -1.967); work (-0.018)
H19: at (1.711, 0.427, -1.196); moved by (-0.001, 0.145, -0.006); force (-1.599, -1.800, -0.517); work (0.128)
H20: at (1.404, -1.429, -2.015); moved by (0.062, -0.193, 0.004); force (-1.722, 3.296, 1.518); work (0.368)
H21: at (-1.677, -2.342, -1.959); moved by (-0.151, 0.046, -0.017); force (1.142, -1.528, -1.619); work (0.108)
H22: at (-1.568, -2.251, -0.091); moved by (0.010, -0.032, 0.100); force (-1.150, 1.195, -2.927); work (0.171)
H23: at (-2.831, -1.412, -1.319); moved by (-0.001, 0.063, -0.135); force (-0.882, 0.364, 0.738); work (0.038)
H24: at (-2.076, 0.968, -2.931); moved by (0.070, -0.031, 0.026); force (-3.018, 0.962, -0.244); work (0.124)
H25: at (-0.852, 0.077, -3.741); moved by (0.004, 0.000, -0.013); force (0.080, 0.883, 1.185); work (0.008)
H26: at (-0.512, 1.615, -2.858); moved by (-0.011, -0.017, 0.119); force (1.442, 2.304, -0.458); work (0.055)

Sum of the work: 3.847 eV. Energy above the relaxed shape: 4.112 eV